# Proton affinities (computed, gas phase, 298.15 K, from a machine-learned potential, ±1.9 kJ/mol)

## CCCC(F)COC

ion formed	atom	proton affinity (kJ/mol)
CCCC(F)C[OH+]C	O	816.0

## ClC1CS1

ion formed	atom	proton affinity (kJ/mol)
ClC1C[SH+]1	S	779.8

## NCCNC(=O)OCO

ion formed	atom	proton affinity (kJ/mol)
[NH3+]CCNC(=O)OCO	N	952.5

## N#CCC=CO

ion formed	atom	proton affinity (kJ/mol)
[NH+]#CCC=CO	N	814.4
N#CCC=C[OH2+]	O	744.4

## C#CCC(C)OC(C)=O

ion formed	atom	proton affinity (kJ/mol)
C#CCC(C)[OH+]C(C)=O	O	780.5